Bond dissociation enthalpies (computed, isolated molecules, 298.15 K, some bonds left out, ±2 kJ/mol)

CCON(c1nn[nH]c1C(C)C)C(C)(C)C

bond,radicals formed,bond dissociation enthalpy (kJ/mol)
C-C,[CH3] (methyl radical) + [CH2]ON(c1nn[nH]c1C(C)C)C(C)(C)C,370
C-O,[CH2]C (ethyl radical) + CC(C)c1[nH]nnc1N([O])C(C)(C)C,221
N-O,CC[O] + CC(C)c1[nH]nnc1[N]C(C)(C)C,176
C-N,CCO[N]C(C)(C)C + CC(C)c1[c]nn[nH]1,364
C-C,CCON(c1[c][nH]nn1)C(C)(C)C + C[CH]C (isopropyl radical),447
C-C,C[CH]c1[nH]nnc1N(OCC)C(C)(C)C + [CH3] (methyl radical),327
C-N,CCO[N]c1nn[nH]c1C(C)C + C[C](C)C (tert-butyl radical),256
C-C,CCON([C](C)C)c1nn[nH]c1C(C)C + [CH3] (methyl radical),355
C-H,[CH2]CON(c1nn[nH]c1C(C)C)C(C)(C)C + [H] (hydrogen atom),429
C-H,C[CH]ON(c1nn[nH]c1C(C)C)C(C)(C)C + [H] (hydrogen atom),400
N-H,CCON(C1=C(C(C)C)[N]N=N1)C(C)(C)C + [H] (hydrogen atom),379
C-H,[CH2]C(C)c1[nH]nnc1N(OCC)C(C)(C)C + [H] (hydrogen atom),425
C-H,[CH2]C(C)(C)N(OCC)c1nn[nH]c1C(C)C + [H] (hydrogen atom),430

C=CC(OC#N)c1ccncc1

bond,radicals formed,bond dissociation enthalpy (kJ/mol)
C-C,[CH]=C (vinyl radical) + N#CO[CH]c1ccncc1,379
C-O,C=C[CH]c1ccncc1 + N#C[O],185
C-O,C=CC([O])c1ccncc1 + [C]#N,459
C-C,C=C[CH]OC#N + [c]1ccncc1,367
C-H,[CH]=CC(OC#N)c1ccncc1 + [H] (hydrogen atom),471
C-H,C=[C]C(OC#N)c1ccncc1 + [H] (hydrogen atom),461
C-H,C=C[C](OC#N)c1ccncc1 + [H] (hydrogen atom),338
C-H,C=CC(OC#N)c1[c]cncc1 + [H] (hydrogen atom),476
C-H,C=CC(OC#N)c1c[c]ncc1 + [H] (hydrogen atom),451